## Enthalpies of homolysis of O=C(O)NC(F)(F)F, calculated (isolated molecules, 298.15 K, machine-learned potential, ±0.02 eV)

| bond | radicals formed | enthalpy of homolysis (eV) |
| --- | --- | --- |
| C-F | O=C(O)N[C](F)F + [F] (fluorine atom) | 5.438 |
| N-H | O=C(O)[N]C(F)(F)F + [H] (hydrogen atom) | 4.974 |
| O-H | [O]C(=O)NC(F)(F)F + [H] (hydrogen atom) | 4.861 |
| C-O | O=[C]NC(F)(F)F + [OH] (hydroxyl radical) | 4.763 |
| C-N | [NH]C(=O)O + F[C](F)F | 4.541 |
| C-N | O=[C]O + [NH]C(F)(F)F | 4.359 |